Bond strengths of CCCNC(=O)OCCc1ccccc1 (computed, gas phase, 298.15 K, some bonds left out, from a machine-learned potential, ±0.6 kcal/mol):

{"bond": "C-H", "radicals_formed": "CCCNC(=O)OCCc1cc[c]cc1 + [H]", "bond_dissociation_enthalpy_kcal_per_mol": 112.8}
{"bond": "C-H", "radicals_formed": "CCCNC(=O)OCCc1c[c]ccc1 + [H]", "bond_dissociation_enthalpy_kcal_per_mol": 112.4}
{"bond": "C-H", "radicals_formed": "CCCNC(=O)OCCc1[c]cccc1 + [H]", "bond_dissociation_enthalpy_kcal_per_mol": 112.3}
{"bond": "N-H", "radicals_formed": "CCC[N]C(=O)OCCc1ccccc1 + [H]", "bond_dissociation_enthalpy_kcal_per_mol": 108.0}
{"bond": "C-C", "radicals_formed": "[CH2]COC(=O)NCCC + [c]1ccccc1", "bond_dissociation_enthalpy_kcal_per_mol": 104.2}
{"bond": "C-N", "radicals_formed": "CCC[NH] + O=[C]OCCc1ccccc1", "bond_dissociation_enthalpy_kcal_per_mol": 101.8}
{"bond": "C-H", "radicals_formed": "[CH2]CCNC(=O)OCCc1ccccc1 + [H]", "bond_dissociation_enthalpy_kcal_per_mol": 101.5}
{"bond": "C-O", "radicals_formed": "CCCN[C]=O + [O]CCc1ccccc1", "bond_dissociation_enthalpy_kcal_per_mol": 99.6}
{"bond": "C-H", "radicals_formed": "CCCNC(=O)O[CH]Cc1ccccc1 + [H]", "bond_dissociation_enthalpy_kcal_per_mol": 98.7}
{"bond": "C-N", "radicals_formed": "[CH2]CC + [NH]C(=O)OCCc1ccccc1", "bond_dissociation_enthalpy_kcal_per_mol": 96.5}
{"bond": "C-H", "radicals_formed": "CC[CH]NC(=O)OCCc1ccccc1 + [H]", "bond_dissociation_enthalpy_kcal_per_mol": 93.9}
{"bond": "C-C", "radicals_formed": "[CH3] + [CH2]CNC(=O)OCCc1ccccc1", "bond_dissociation_enthalpy_kcal_per_mol": 90.4}
{"bond": "C-O", "radicals_formed": "CCCNC([O])=O + [CH2]Cc1ccccc1", "bond_dissociation_enthalpy_kcal_per_mol": 90.2}
{"bond": "C-H", "radicals_formed": "CCCNC(=O)OC[CH]c1ccccc1 + [H]", "bond_dissociation_enthalpy_kcal_per_mol": 89.3}
{"bond": "C-C", "radicals_formed": "[CH2]C + [CH2]NC(=O)OCCc1ccccc1", "bond_dissociation_enthalpy_kcal_per_mol": 83.2}
{"bond": "C-C", "radicals_formed": "[CH2]OC(=O)NCCC + [CH2]c1ccccc1", "bond_dissociation_enthalpy_kcal_per_mol": 77.8}